**Calculated enthalpies of isomers (gas phase, 298.15 K, ±0.012 eV)**

**C7H7BrO**

isomer: ΔH relative to the lowest isomer listed (eV)
OCc1ccccc1Br: 0.269
Oc1cccc(CBr)c1: 0.000
BrC/C=C/c1ccco1: 1.130
OCc1cccc(Br)c1: 0.280
C#CC[C@H](C=O)/C=C\Br: 2.782
COc1cccc(Br)c1: 0.536
CC#C/C=C\[C@H](Br)C=O: 2.465
C#C[C@H](C=C)O/C=C\Br: 3.735
COc1ccc(Br)cc1: 0.556

**C7H11F3OS**

O[C@H]1C[C@H](S)CC[C@H]1C(F)(F)F: 0.000
O[C@H]1C[C@H](S)CC[C@@H]1C(F)(F)F: 0.055
O[C@H]1C[C@@H](S)CC[C@@H]1C(F)(F)F: 0.014
O[C@H]1C[C@@H](S)CC[C@H]1C(F)(F)F: 0.090

**C11H22N2O2S2**

CC(C)[C@H]1NCC[C@@H]1S(=O)(=O)N[C@@H]1CCCS1: 0.003
CC(C)[C@H]1NCC[C@@H]1S(=O)(=O)N[C@H]1CCCS1: 0.000
CC(C)[C@H]1NCC[C@H]1S(=O)(=O)N[C@H]1CCCS1: 0.081
CC(C)[C@H]1NCC[C@H]1S(=O)(=O)N[C@@H]1CCCS1: 0.060